Reaction energies (calculated, isolated molecules, 298.15 K, ±0.6 kcal/mol)

| reaction | type | reaction enthalpy (kcal/mol) | ΔG (kcal/mol) |
| --- | --- | --- | --- |
| N#CC(CF)C(N)=O + O ⇌ NC(=O)C(CF)C(N)=O | addition of water to the C≡N bond | -22.1 | -9.9 |
| N#CC(CF)C(N)=O + ClCl ⇌ N#CC(Cl)(CF)C(N)=O + Cl | chlorination of a saturated carbon | -21.2 | -20.5 |
| N#CC(CF)CCl ⇌ C=C(C#N)CF + Cl | loss of hydrogen chloride | 12.1 | 1.5 |
| N#CC(CF)CCl + C ⇌ CC(C#N)CCl + CF | exchange of groups with methane | 3.3 | 2.1 |
| N#CC(CN)CBr + N ⇌ N#CC(CN)CN + Br | exchange of bromine for amino | 3.8 | 4.4 |
| N#CC(CN)CBr + ClCl ⇌ N#CC(CBr)C(N)Cl + Cl | chlorination of a saturated carbon | -33.2 | -32.3 |
| N#CC(COC(F)(F)F)C(=O)O + O ⇌ NC(=O)C(COC(F)(F)F)C(=O)O | addition of water to the C≡N bond | -24.2 | -11.7 |
| N#CC(COC(F)(F)F)C(=O)O + C ⇌ CC(C#N)C(=O)O + COC(F)(F)F | exchange of groups with methane | 1.2 | -1.4 |